Conformers (computed, isolated molecules, atoms numbered as in the SMILES, hydrogens last, machine-learned potential, ±0.4 kJ/mol)

CP(C)c1nnc(SCN)c(F)n1:

conformer,shape,energy above the lowest (kJ/mol)
1,C1-P2-C4-N5 131°; N6-C7-S8-C9 -1°; C7-S8-C9-N10 69°; S8-C9-N10-H22 -67°,0.00
2,C1-P2-C4-N5 -27°; N6-C7-S8-C9 -1°; C7-S8-C9-N10 69°; S8-C9-N10-H22 54°,0.14
3,C1-P2-C4-N5 -139°; N6-C7-S8-C9 -2°; C7-S8-C9-N10 70°; S8-C9-N10-H22 -67°,8.24
4,C1-P2-C4-N5 133°; N6-C7-S8-C9 1°; C7-S8-C9-N10 178°; S8-C9-N10-H22 -61°,11.12

CC(=O)Oc1cc(-c2ccccc2)n[nH]1:

conformer,shape,energy above the lowest (kJ/mol)
1,C1-C2-O4-C5 -180°; C2-O4-C5-C6 179°; C6-C7-C8-C9 0°; hydrogen bond N15-H···O3 2.08 Å,0.00
2,C1-C2-O4-C5 -179°; C2-O4-C5-C6 -1°; C6-C7-C8-C9 0°,5.85
3,C1-C2-O4-C5 -1°; C2-O4-C5-C6 -82°; C6-C7-C8-C9 178°,23.04
4,C1-C2-O4-C5 0°; C2-O4-C5-C6 -83°; C6-C7-C8-C9 -175°,23.08

O=C(CS)/N=C/c1ccncc1:

conformer,shape,energy above the lowest (kJ/mol)
1,O1-C2-C3-S4 -121°; C2-C3-S4-H15 -68°; O1-C2-N5-C6 46°; N5-C6-C7-C8 -179°,0.00
2,O1-C2-C3-S4 -21°; C2-C3-S4-H15 31°; O1-C2-N5-C6 47°; N5-C6-C7-C8 0°,1.81
3,O1-C2-C3-S4 -6°; C2-C3-S4-H15 -178°; O1-C2-N5-C6 40°; N5-C6-C7-C8 178°,6.66
4,O1-C2-C3-S4 134°; C2-C3-S4-H15 -150°; O1-C2-N5-C6 -51°; N5-C6-C7-C8 1°,8.64

O=C(CS)/N=C\c1ccncc1:

conformer,shape,energy above the lowest (kJ/mol)
1,O1-C2-C3-S4 118°; C2-C3-S4-H15 -64°; O1-C2-N5-C6 -85°; N5-C6-C7-C8 -149°,0.00
2,O1-C2-C3-S4 -31°; C2-C3-S4-H15 37°; O1-C2-N5-C6 84°; N5-C6-C7-C8 -168°,0.79
3,O1-C2-C3-S4 27°; C2-C3-S4-H15 -39°; O1-C2-N5-C6 -95°; N5-C6-C7-C8 -175°,0.85
4,O1-C2-C3-S4 -62°; C2-C3-S4-H15 56°; O1-C2-N5-C6 87°; N5-C6-C7-C8 -23°,4.67

C[C@H](OCOC(=O)n1nc(C(F)(F)F)nc1Cl)SCB(O)O:

conformer,shape,energy above the lowest (kJ/mol)
1,C1-C2-O3-C4 165°; C2-O3-C4-O5 -66°; O3-C4-O5-C6 -85°; C4-O5-C6-O7 -9°; O5-C6-N8-N9 161°,0.00
2,C1-C2-O3-C4 147°; C2-O3-C4-O5 63°; O3-C4-O5-C6 64°; C4-O5-C6-O7 12°; O5-C6-N8-N9 7°,0.57
3,C1-C2-O3-C4 97°; C2-O3-C4-O5 -72°; O3-C4-O5-C6 -83°; C4-O5-C6-O7 -13°; O5-C6-N8-N9 -13°,3.67
4,C1-C2-O3-C4 114°; C2-O3-C4-O5 -75°; O3-C4-O5-C6 -180°; C4-O5-C6-O7 -2°; O5-C6-N8-N9 167°,4.37
5,C1-C2-O3-C4 -52°; C2-O3-C4-O5 -86°; O3-C4-O5-C6 110°; C4-O5-C6-O7 9°; O5-C6-N8-N9 170°,6.09